Calculated electron affinities of radicals (gas phase, 298.15 K, from a machine-learned potential, ±2 kJ/mol)

| radical | anion | electron affinity (kJ/mol) |
| --- | --- | --- |
| [CH2]S(=O)(=O)CC#CCO | [CH2-]S(=O)(=O)CC#CCO | 248.0 |
| CS(=O)(=O)[CH]C#CCO | CS(=O)(=O)[CH-]C#CCO | 249.0 |
| CS(=O)(=O)CC#CC[O] | CS(=O)(=O)CC#CC[O-] | 264.4 |
| CN(C)C1CCC[C]1C(=O)OO | CN(C)C1CCC[C-]1C(=O)OO | 211.1 |
| CN(C)C1CCCC1C(=O)O[O] | CN(C)C1CCCC1C(=O)O[O-] | 222.6 |
| [O]CCC#CCF | [O-]CCC#CCF | 209.7 |